Bond dissociation enthalpy by substituent (computed, isolated molecules, 298.15 K, ±0.5 kcal/mol)

substituent: molecule, product, bond dissociation enthalpy (kcal/mol)
- aminomethyl: NCNC(=O)NCO, [NH]CN + O=[C]NCO, 96.8
- 2-oxopropyl: CC(=O)CNC(=O)NCO, CC(=O)C[NH] + O=[C]NCO, 97.7
- silyl: O=C(N[SiH3])NCO, O=[C]NCO + [NH][SiH3], 105.6
- dimethylphosphino: CP(C)NC(=O)NCO, CP(C)[NH] + O=[C]NCO, 87.6
- hydroxymethyl: O=C(NCO)NCO, O=[C]NCO + [NH]CO, 98.5
- H: NC(=O)NCO, [NH2] + O=[C]NCO, 99.2
- carboxymethyl: O=C(O)CNC(=O)NCO, [NH]CC(=O)O + O=[C]NCO, 96.4
- acetyl: CC(=O)NC(=O)NCO, CC([NH])=O + O=[C]NCO, 105.4

- formyl: O=CCC(=O)NCC(F)(F)F, [NH]C(=O)CC=O + [CH2]C(F)(F)F, 99.2
- fluoro: O=C(CF)NCC(F)(F)F, [NH]C(=O)CF + [CH2]C(F)(F)F, 100.9
- methylsulfonyl: CS(=O)(=O)CC(=O)NCC(F)(F)F, CS(=O)(=O)CC([NH])=O + [CH2]C(F)(F)F, 100.0
- acetamido: CC(=O)NCC(=O)NCC(F)(F)F, CC(=O)NCC([NH])=O + [CH2]C(F)(F)F, 99.6
- methylsulfonyloxy: CS(=O)(=O)OCC(=O)NCC(F)(F)F, CS(=O)(=O)OCC([NH])=O + [CH2]C(F)(F)F, 99.3
- 2-thienyl: O=C(Cc1cccs1)NCC(F)(F)F, [NH]C(=O)Cc1cccs1 + [CH2]C(F)(F)F, 98.8
- phenyl: O=C(Cc1ccccc1)NCC(F)(F)F, [NH]C(=O)Cc1ccccc1 + [CH2]C(F)(F)F, 98.4
- trifluoromethyl: O=C(CC(F)(F)F)NCC(F)(F)F, [NH]C(=O)CC(F)(F)F + [CH2]C(F)(F)F, 98.3